Bond dissociation enthalpy by substituent, computed (isolated molecules, 298.15 K, from a machine-learned potential, ±0.02 eV)

{"substituent": "bromo", "molecule": "C[Si](C)(C)CO[SiH2]Br", "product": "C[Si](C)(C)CO[SiH]Br + [H]", "bond_dissociation_enthalpy_ev": 3.982}
{"substituent": "propynyl", "molecule": "CC#C[SiH2]OC[Si](C)(C)C", "product": "CC#C[SiH]OC[Si](C)(C)C + [H]", "bond_dissociation_enthalpy_ev": 4.013}
{"substituent": "H", "molecule": "C[Si](C)(C)CO[SiH3]", "product": "C[Si](C)(C)CO[SiH2] + [H]", "bond_dissociation_enthalpy_ev": 4.018}
{"substituent": "isopropenyl", "molecule": "C=C(C)[SiH2]OC[Si](C)(C)C", "product": "C=C(C)[SiH]OC[Si](C)(C)C + [H]", "bond_dissociation_enthalpy_ev": 4.031}
{"substituent": "4-methoxyphenyl", "molecule": "COc1ccc([SiH2]OC[Si](C)(C)C)cc1", "product": "COc1ccc([SiH]OC[Si](C)(C)C)cc1 + [H]", "bond_dissociation_enthalpy_ev": 4.041}
{"substituent": "phenoxy", "molecule": "C[Si](C)(C)CO[SiH2]Oc1ccccc1", "product": "C[Si](C)(C)CO[SiH]Oc1ccccc1 + [H]", "bond_dissociation_enthalpy_ev": 4.148}

{"substituent": "phenyl", "molecule": "O=CCC#CCc1ccccc1", "product": "O=CCC#C[CH]c1ccccc1 + [H]", "bond_dissociation_enthalpy_ev": 3.408}
{"substituent": "dimethylamino", "molecule": "CN(C)CC#CCC=O", "product": "CN(C)[CH]C#CCC=O + [H]", "bond_dissociation_enthalpy_ev": 3.518}
{"substituent": "formyl", "molecule": "O=CCC#CCC=O", "product": "O=C[CH]C#CCC=O + [H]", "bond_dissociation_enthalpy_ev": 3.590}
{"substituent": "hydroxy", "molecule": "O=CCC#CCO", "product": "O=CCC#C[CH]O + [H]", "bond_dissociation_enthalpy_ev": 3.622}
{"substituent": "acetyl", "molecule": "CC(=O)CC#CCC=O", "product": "CC(=O)[CH]C#CCC=O + [H]", "bond_dissociation_enthalpy_ev": 3.624}
{"substituent": "cyano", "molecule": "N#CCC#CCC=O", "product": "N#C[CH]C#CCC=O + [H]", "bond_dissociation_enthalpy_ev": 3.627}
{"substituent": "methylthio", "molecule": "CSCC#CCC=O", "product": "CS[CH]C#CCC=O + [H]", "bond_dissociation_enthalpy_ev": 3.633}
{"substituent": "methoxycarbonyl", "molecule": "COC(=O)CC#CCC=O", "product": "COC(=O)[CH]C#CCC=O + [H]", "bond_dissociation_enthalpy_ev": 3.695}
{"substituent": "methoxy", "molecule": "COCC#CCC=O", "product": "CO[CH]C#CCC=O + [H]", "bond_dissociation_enthalpy_ev": 3.707}
{"substituent": "carboxy", "molecule": "O=CCC#CCC(=O)O", "product": "O=CCC#C[CH]C(=O)O + [H]", "bond_dissociation_enthalpy_ev": 3.712}
{"substituent": "nitro", "molecule": "O=CCC#CC[N+](=O)[O-]", "product": "O=CCC#C[CH][N+](=O)[O-] + [H]", "bond_dissociation_enthalpy_ev": 3.762}
{"substituent": "chloro", "molecule": "O=CCC#CCCl", "product": "O=CCC#C[CH]Cl + [H]", "bond_dissociation_enthalpy_ev": 3.778}
{"substituent": "acetoxy", "molecule": "CC(=O)OCC#CCC=O", "product": "CC(=O)O[CH]C#CCC=O + [H]", "bond_dissociation_enthalpy_ev": 3.792}
{"substituent": "methyl", "molecule": "CCC#CCC=O", "product": "C[CH]C#CCC=O + [H]", "bond_dissociation_enthalpy_ev": 3.845}
{"substituent": "fluoro", "molecule": "O=CCC#CCF", "product": "O=CCC#C[CH]F + [H]", "bond_dissociation_enthalpy_ev": 3.861}
{"substituent": "ethyl", "molecule": "CCCC#CCC=O", "product": "CC[CH]C#CCC=O + [H]", "bond_dissociation_enthalpy_ev": 3.869}
{"substituent": "tert-butyl", "molecule": "CC(C)(C)CC#CCC=O", "product": "CC(C)(C)[CH]C#CCC=O + [H]", "bond_dissociation_enthalpy_ev": 3.903}
{"substituent": "hydroxymethyl", "molecule": "O=CCC#CCCO", "product": "O=CCC#C[CH]CO + [H]", "bond_dissociation_enthalpy_ev": 3.939}
{"substituent": "methylsulfonyl", "molecule": "CS(=O)(=O)CC#CCC=O", "product": "CS(=O)(=O)[CH]C#CCC=O + [H]", "bond_dissociation_enthalpy_ev": 3.959}
{"substituent": "trifluoromethyl", "molecule": "O=CCC#CCC(F)(F)F", "product": "O=CCC#C[CH]C(F)(F)F + [H]", "bond_dissociation_enthalpy_ev": 3.991}

{"substituent": "methoxy", "molecule": "COCCCCCCc1ccccc1", "product": "[CH2]CCOC + [CH2]CCc1ccccc1", "bond_dissociation_enthalpy_ev": 3.837}
{"substituent": "ethyl", "molecule": "CCCCCCCCc1ccccc1", "product": "[CH2]CCCC + [CH2]CCc1ccccc1", "bond_dissociation_enthalpy_ev": 3.841}
{"substituent": "amino", "molecule": "NCCCCCCc1ccccc1", "product": "[CH2]CCN + [CH2]CCc1ccccc1", "bond_dissociation_enthalpy_ev": 3.842}
{"substituent": "methyl", "molecule": "CCCCCCCc1ccccc1", "product": "[CH2]CCC + [CH2]CCc1ccccc1", "bond_dissociation_enthalpy_ev": 3.855}
{"substituent": "hydroxymethyl", "molecule": "OCCCCCCCc1ccccc1", "product": "[CH2]CCCO + [CH2]CCc1ccccc1", "bond_dissociation_enthalpy_ev": 3.856}
{"substituent": "dimethylamino", "molecule": "CN(C)CCCCCCc1ccccc1", "product": "[CH2]CCN(C)C + [CH2]CCc1ccccc1", "bond_dissociation_enthalpy_ev": 3.857}
{"substituent": "mercapto", "molecule": "SCCCCCCc1ccccc1", "product": "[CH2]CCS + [CH2]CCc1ccccc1", "bond_dissociation_enthalpy_ev": 3.859}
{"substituent": "tert-butyl", "molecule": "CC(C)(C)CCCCCCc1ccccc1", "product": "[CH2]CCC(C)(C)C + [CH2]CCc1ccccc1", "bond_dissociation_enthalpy_ev": 3.863}
{"substituent": "acetoxy", "molecule": "CC(=O)OCCCCCCc1ccccc1", "product": "[CH2]CCOC(C)=O + [CH2]CCc1ccccc1", "bond_dissociation_enthalpy_ev": 3.868}
{"substituent": "chloro", "molecule": "ClCCCCCCc1ccccc1", "product": "[CH2]CCCl + [CH2]CCc1ccccc1", "bond_dissociation_enthalpy_ev": 3.871}
{"substituent": "isopropyl", "molecule": "CC(C)CCCCCCc1ccccc1", "product": "[CH2]CCC(C)C + [CH2]CCc1ccccc1", "bond_dissociation_enthalpy_ev": 3.872}
{"substituent": "aminomethyl", "molecule": "NCCCCCCCc1ccccc1", "product": "[CH2]CCCN + [CH2]CCc1ccccc1", "bond_dissociation_enthalpy_ev": 3.873}
{"substituent": "fluoro", "molecule": "FCCCCCCc1ccccc1", "product": "[CH2]CCF + [CH2]CCc1ccccc1", "bond_dissociation_enthalpy_ev": 3.874}
{"substituent": "trifluoromethyl", "molecule": "FC(F)(F)CCCCCCc1ccccc1", "product": "[CH2]CCC(F)(F)F + [CH2]CCc1ccccc1", "bond_dissociation_enthalpy_ev": 3.879}
{"substituent": "carboxy", "molecule": "O=C(O)CCCCCCc1ccccc1", "product": "[CH2]CCC(=O)O + [CH2]CCc1ccccc1", "bond_dissociation_enthalpy_ev": 3.882}
{"substituent": "acetyl", "molecule": "CC(=O)CCCCCCc1ccccc1", "product": "[CH2]CCC(C)=O + [CH2]CCc1ccccc1", "bond_dissociation_enthalpy_ev": 3.890}
{"substituent": "bromo", "molecule": "BrCCCCCCc1ccccc1", "product": "[CH2]CCBr + [CH2]CCc1ccccc1", "bond_dissociation_enthalpy_ev": 3.893}
{"substituent": "cyano", "molecule": "N#CCCCCCCc1ccccc1", "product": "[CH2]CCC#N + [CH2]CCc1ccccc1", "bond_dissociation_enthalpy_ev": 3.901}
{"substituent": "nitro", "molecule": "O=[N+]([O-])CCCCCCc1ccccc1", "product": "[CH2]CC[N+](=O)[O-] + [CH2]CCc1ccccc1", "bond_dissociation_enthalpy_ev": 3.907}
{"substituent": "methylsulfonyl", "molecule": "CS(=O)(=O)CCCCCCc1ccccc1", "product": "[CH2]CCS(C)(=O)=O + [CH2]CCc1ccccc1", "bond_dissociation_enthalpy_ev": 3.927}